Computed proton affinities (isolated molecules, 298.15 K, ±0.6 kcal/mol)

CN(CNC(=O)c1ncno1)C(=O)c1conn1:

ion formed: atom | proton affinity (kcal/mol)
CN(CNC(=O)c1ncno1)C(=[OH+])c1conn1: O | 213.1
CN(CNC(=O)c1[nH+]cno1)C(=O)c1conn1: N | 206.0
CN(CNC(=O)c1ncno1)C(=O)c1con[nH+]1: N | 203.0
CN(CNC(=O)c1nc[nH+]o1)C(=O)c1conn1: N | 191.0
CN(CNC(=O)c1ncno1)C(=O)c1co[nH+]n1: N | 188.6

CN(CNO)c1nnoc1S:

CN(C[NH2+]O)c1nnoc1S: N | 212.9
C[NH+](CNO)c1nnoc1S: N | 212.7
CN(CNO)c1[nH+]noc1S: N | 208.3
CN(CNO)c1n[nH+]oc1S: N | 202.1

CN(CNc1nnon1)CC(C)(C)C:

C[NH+](CNc1nnon1)CC(C)(C)C: N | 228.4
CN(CNc1nno[nH+]1)CC(C)(C)C: N | 204.9
CN(CNc1n[nH+]on1)CC(C)(C)C: N | 183.1